Bond dissociation enthalpies, computed (isolated molecules, 298.15 K, from a machine-learned potential, ±0.6 kcal/mol)

NC(=O)c1ccc2cc(C(=O)O)oc2c1

{"bond": "C-N", "radicals_formed": "[NH2] (amino radical) + O=[C]c1ccc2cc(C(=O)O)oc2c1", "bond_dissociation_enthalpy_kcal_per_mol": 98.0}
{"bond": "C-C", "radicals_formed": "N[C]=O + O=C(O)c1cc2cc[c]cc2o1", "bond_dissociation_enthalpy_kcal_per_mol": 100.6}
{"bond": "C-C", "radicals_formed": "NC(=O)c1ccc2c[c]oc2c1 + O=[C]O", "bond_dissociation_enthalpy_kcal_per_mol": 111.3}
{"bond": "C-O", "radicals_formed": "NC(=O)c1ccc2cc([C]=O)oc2c1 + [OH] (hydroxyl radical)", "bond_dissociation_enthalpy_kcal_per_mol": 108.9}
{"bond": "N-H", "radicals_formed": "[NH]C(=O)c1ccc2cc(C(=O)O)oc2c1 + [H] (hydrogen atom)", "bond_dissociation_enthalpy_kcal_per_mol": 110.3}
{"bond": "C-H", "radicals_formed": "NC(=O)c1[c]cc2cc(C(=O)O)oc2c1 + [H] (hydrogen atom)", "bond_dissociation_enthalpy_kcal_per_mol": 111.5}
{"bond": "C-H", "radicals_formed": "NC(=O)c1c[c]c2cc(C(=O)O)oc2c1 + [H] (hydrogen atom)", "bond_dissociation_enthalpy_kcal_per_mol": 113.9}
{"bond": "C-H", "radicals_formed": "NC(=O)c1ccc2[c]c(C(=O)O)oc2c1 + [H] (hydrogen atom)", "bond_dissociation_enthalpy_kcal_per_mol": 121.2}
{"bond": "O-H", "radicals_formed": "NC(=O)c1ccc2cc(C([O])=O)oc2c1 + [H] (hydrogen atom)", "bond_dissociation_enthalpy_kcal_per_mol": 110.9}
{"bond": "C-H", "radicals_formed": "NC(=O)c1[c]c2oc(C(=O)O)cc2cc1 + [H] (hydrogen atom)", "bond_dissociation_enthalpy_kcal_per_mol": 113.6}

NC(=O)c1ccc2cc(C(F)(F)F)oc2c1

{"bond": "C-N", "radicals_formed": "[NH2] (amino radical) + O=[C]c1ccc2cc(C(F)(F)F)oc2c1", "bond_dissociation_enthalpy_kcal_per_mol": 98.1}
{"bond": "C-C", "radicals_formed": "N[C]=O + FC(F)(F)c1cc2cc[c]cc2o1", "bond_dissociation_enthalpy_kcal_per_mol": 100.6}
{"bond": "C-C", "radicals_formed": "NC(=O)c1ccc2c[c]oc2c1 + F[C](F)F", "bond_dissociation_enthalpy_kcal_per_mol": 114.2}
{"bond": "C-F", "radicals_formed": "NC(=O)c1ccc2cc([C](F)F)oc2c1 + [F] (fluorine atom)", "bond_dissociation_enthalpy_kcal_per_mol": 116.5}
{"bond": "N-H", "radicals_formed": "[NH]C(=O)c1ccc2cc(C(F)(F)F)oc2c1 + [H] (hydrogen atom)", "bond_dissociation_enthalpy_kcal_per_mol": 110.3}
{"bond": "C-H", "radicals_formed": "NC(=O)c1[c]cc2cc(C(F)(F)F)oc2c1 + [H] (hydrogen atom)", "bond_dissociation_enthalpy_kcal_per_mol": 111.6}
{"bond": "C-H", "radicals_formed": "NC(=O)c1c[c]c2cc(C(F)(F)F)oc2c1 + [H] (hydrogen atom)", "bond_dissociation_enthalpy_kcal_per_mol": 114.0}
{"bond": "C-H", "radicals_formed": "NC(=O)c1ccc2[c]c(C(F)(F)F)oc2c1 + [H] (hydrogen atom)", "bond_dissociation_enthalpy_kcal_per_mol": 121.4}
{"bond": "C-H", "radicals_formed": "NC(=O)c1[c]c2oc(C(F)(F)F)cc2cc1 + [H] (hydrogen atom)", "bond_dissociation_enthalpy_kcal_per_mol": 113.7}

NC(=O)c1ccc2cc(C(N)=O)oc2c1

{"bond": "C-N", "radicals_formed": "[NH2] (amino radical) + NC(=O)c1cc2ccc([C]=O)cc2o1", "bond_dissociation_enthalpy_kcal_per_mol": 98.1}
{"bond": "C-C", "radicals_formed": "N[C]=O + NC(=O)c1cc2cc[c]cc2o1", "bond_dissociation_enthalpy_kcal_per_mol": 101.0}
{"bond": "C-C", "radicals_formed": "NC(=O)c1ccc2c[c]oc2c1 + N[C]=O", "bond_dissociation_enthalpy_kcal_per_mol": 109.4}
{"bond": "C-N", "radicals_formed": "NC(=O)c1ccc2cc([C]=O)oc2c1 + [NH2] (amino radical)", "bond_dissociation_enthalpy_kcal_per_mol": 101.9}
{"bond": "N-H", "radicals_formed": "[NH]C(=O)c1ccc2cc(C(N)=O)oc2c1 + [H] (hydrogen atom)", "bond_dissociation_enthalpy_kcal_per_mol": 110.4}
{"bond": "C-H", "radicals_formed": "NC(=O)c1[c]cc2cc(C(N)=O)oc2c1 + [H] (hydrogen atom)", "bond_dissociation_enthalpy_kcal_per_mol": 111.4}
{"bond": "C-H", "radicals_formed": "NC(=O)c1c[c]c2cc(C(N)=O)oc2c1 + [H] (hydrogen atom)", "bond_dissociation_enthalpy_kcal_per_mol": 114.0}
{"bond": "C-H", "radicals_formed": "NC(=O)c1ccc2[c]c(C(N)=O)oc2c1 + [H] (hydrogen atom)", "bond_dissociation_enthalpy_kcal_per_mol": 121.7}
{"bond": "N-H", "radicals_formed": "[NH]C(=O)c1cc2ccc(C(N)=O)cc2o1 + [H] (hydrogen atom)", "bond_dissociation_enthalpy_kcal_per_mol": 114.0}
{"bond": "C-H", "radicals_formed": "NC(=O)c1[c]c2oc(C(N)=O)cc2cc1 + [H] (hydrogen atom)", "bond_dissociation_enthalpy_kcal_per_mol": 113.7}

NC(=O)c1ccc2cc(C=O)oc2c1

{"bond": "C-N", "radicals_formed": "[NH2] (amino radical) + O=[C]c1ccc2cc(C=O)oc2c1", "bond_dissociation_enthalpy_kcal_per_mol": 98.1}
{"bond": "C-C", "radicals_formed": "N[C]=O + O=Cc1cc2cc[c]cc2o1", "bond_dissociation_enthalpy_kcal_per_mol": 100.7}
{"bond": "C-C", "radicals_formed": "NC(=O)c1ccc2c[c]oc2c1 + [CH]=O (formyl radical)", "bond_dissociation_enthalpy_kcal_per_mol": 104.8}
{"bond": "N-H", "radicals_formed": "[NH]C(=O)c1ccc2cc(C=O)oc2c1 + [H] (hydrogen atom)", "bond_dissociation_enthalpy_kcal_per_mol": 110.3}
{"bond": "C-H", "radicals_formed": "NC(=O)c1[c]cc2cc(C=O)oc2c1 + [H] (hydrogen atom)", "bond_dissociation_enthalpy_kcal_per_mol": 111.5}
{"bond": "C-H", "radicals_formed": "NC(=O)c1c[c]c2cc(C=O)oc2c1 + [H] (hydrogen atom)", "bond_dissociation_enthalpy_kcal_per_mol": 114.0}
{"bond": "C-H", "radicals_formed": "NC(=O)c1ccc2[c]c(C=O)oc2c1 + [H] (hydrogen atom)", "bond_dissociation_enthalpy_kcal_per_mol": 121.1}
{"bond": "C-H", "radicals_formed": "NC(=O)c1ccc2cc([C]=O)oc2c1 + [H] (hydrogen atom)", "bond_dissociation_enthalpy_kcal_per_mol": 91.6}
{"bond": "C-H", "radicals_formed": "NC(=O)c1[c]c2oc(C=O)cc2cc1 + [H] (hydrogen atom)", "bond_dissociation_enthalpy_kcal_per_mol": 113.7}

NC(=O)c1ccc2cc(CO)oc2c1

{"bond": "C-N", "radicals_formed": "[NH2] (amino radical) + O=[C]c1ccc2cc(CO)oc2c1", "bond_dissociation_enthalpy_kcal_per_mol": 97.8}
{"bond": "C-C", "radicals_formed": "N[C]=O + OCc1cc2cc[c]cc2o1", "bond_dissociation_enthalpy_kcal_per_mol": 101.2}
{"bond": "C-C", "radicals_formed": "NC(=O)c1ccc2c[c]oc2c1 + [CH2]O", "bond_dissociation_enthalpy_kcal_per_mol": 108.0}
{"bond": "C-O", "radicals_formed": "[CH2]c1cc2ccc(C(N)=O)cc2o1 + [OH] (hydroxyl radical)", "bond_dissociation_enthalpy_kcal_per_mol": 77.1}
{"bond": "N-H", "radicals_formed": "[NH]C(=O)c1ccc2cc(CO)oc2c1 + [H] (hydrogen atom)", "bond_dissociation_enthalpy_kcal_per_mol": 110.1}
{"bond": "C-H", "radicals_formed": "NC(=O)c1[c]cc2cc(CO)oc2c1 + [H] (hydrogen atom)", "bond_dissociation_enthalpy_kcal_per_mol": 111.3}
{"bond": "C-H", "radicals_formed": "NC(=O)c1c[c]c2cc(CO)oc2c1 + [H] (hydrogen atom)", "bond_dissociation_enthalpy_kcal_per_mol": 113.7}
{"bond": "C-H", "radicals_formed": "NC(=O)c1ccc2[c]c(CO)oc2c1 + [H] (hydrogen atom)", "bond_dissociation_enthalpy_kcal_per_mol": 120.4}
{"bond": "C-H", "radicals_formed": "NC(=O)c1ccc2cc([CH]O)oc2c1 + [H] (hydrogen atom)", "bond_dissociation_enthalpy_kcal_per_mol": 79.7}
{"bond": "O-H", "radicals_formed": "NC(=O)c1ccc2cc(C[O])oc2c1 + [H] (hydrogen atom)", "bond_dissociation_enthalpy_kcal_per_mol": 106.0}
{"bond": "C-H", "radicals_formed": "NC(=O)c1[c]c2oc(CO)cc2cc1 + [H] (hydrogen atom)", "bond_dissociation_enthalpy_kcal_per_mol": 113.5}

NC(=O)c1ccc2cc(Cl)oc2c1

{"bond": "C-N", "radicals_formed": "[NH2] (amino radical) + O=[C]c1ccc2cc(Cl)oc2c1", "bond_dissociation_enthalpy_kcal_per_mol": 97.8}
{"bond": "C-C", "radicals_formed": "N[C]=O + Clc1cc2cc[c]cc2o1", "bond_dissociation_enthalpy_kcal_per_mol": 101.1}
{"bond": "C-Cl", "radicals_formed": "NC(=O)c1ccc2c[c]oc2c1 + [Cl] (chlorine atom)", "bond_dissociation_enthalpy_kcal_per_mol": 101.2}
{"bond": "N-H", "radicals_formed": "[NH]C(=O)c1ccc2cc(Cl)oc2c1 + [H] (hydrogen atom)", "bond_dissociation_enthalpy_kcal_per_mol": 110.1}
{"bond": "C-H", "radicals_formed": "NC(=O)c1[c]cc2cc(Cl)oc2c1 + [H] (hydrogen atom)", "bond_dissociation_enthalpy_kcal_per_mol": 111.4}
{"bond": "C-H", "radicals_formed": "NC(=O)c1c[c]c2cc(Cl)oc2c1 + [H] (hydrogen atom)", "bond_dissociation_enthalpy_kcal_per_mol": 113.9}
{"bond": "C-H", "radicals_formed": "NC(=O)c1ccc2[c]c(Cl)oc2c1 + [H] (hydrogen atom)", "bond_dissociation_enthalpy_kcal_per_mol": 121.5}
{"bond": "C-H", "radicals_formed": "NC(=O)c1[c]c2oc(Cl)cc2cc1 + [H] (hydrogen atom)", "bond_dissociation_enthalpy_kcal_per_mol": 113.6}

NC(=O)c1ccc2cc(F)oc2c1

{"bond": "C-N", "radicals_formed": "[NH2] (amino radical) + O=[C]c1ccc2cc(F)oc2c1", "bond_dissociation_enthalpy_kcal_per_mol": 97.8}
{"bond": "C-C", "radicals_formed": "N[C]=O + Fc1cc2cc[c]cc2o1", "bond_dissociation_enthalpy_kcal_per_mol": 101.3}
{"bond": "C-F", "radicals_formed": "NC(=O)c1ccc2c[c]oc2c1 + [F] (fluorine atom)", "bond_dissociation_enthalpy_kcal_per_mol": 131.4}
{"bond": "N-H", "radicals_formed": "[NH]C(=O)c1ccc2cc(F)oc2c1 + [H] (hydrogen atom)", "bond_dissociation_enthalpy_kcal_per_mol": 110.1}
{"bond": "C-H", "radicals_formed": "NC(=O)c1[c]cc2cc(F)oc2c1 + [H] (hydrogen atom)", "bond_dissociation_enthalpy_kcal_per_mol": 111.3}
{"bond": "C-H", "radicals_formed": "NC(=O)c1c[c]c2cc(F)oc2c1 + [H] (hydrogen atom)", "bond_dissociation_enthalpy_kcal_per_mol": 113.9}
{"bond": "C-H", "radicals_formed": "NC(=O)c1ccc2[c]c(F)oc2c1 + [H] (hydrogen atom)", "bond_dissociation_enthalpy_kcal_per_mol": 122.3}
{"bond": "C-H", "radicals_formed": "NC(=O)c1[c]c2oc(F)cc2cc1 + [H] (hydrogen atom)", "bond_dissociation_enthalpy_kcal_per_mol": 113.7}

NC(=O)c1ccc2cc([N+](=O)[O-])oc2c1

{"bond": "C-N", "radicals_formed": "[NH2] (amino radical) + O=[C]c1ccc2cc([N+](=O)[O-])oc2c1", "bond_dissociation_enthalpy_kcal_per_mol": 98.5}
{"bond": "C-C", "radicals_formed": "N[C]=O + O=[N+]([O-])c1cc2cc[c]cc2o1", "bond_dissociation_enthalpy_kcal_per_mol": 100.5}
{"bond": "N-H", "radicals_formed": "[NH]C(=O)c1ccc2cc([N+](=O)[O-])oc2c1 + [H] (hydrogen atom)", "bond_dissociation_enthalpy_kcal_per_mol": 110.5}
{"bond": "C-H", "radicals_formed": "NC(=O)c1[c]cc2cc([N+](=O)[O-])oc2c1 + [H] (hydrogen atom)", "bond_dissociation_enthalpy_kcal_per_mol": 111.7}
{"bond": "C-H", "radicals_formed": "NC(=O)c1c[c]c2cc([N+](=O)[O-])oc2c1 + [H] (hydrogen atom)", "bond_dissociation_enthalpy_kcal_per_mol": 114.3}
{"bond": "C-H", "radicals_formed": "NC(=O)c1ccc2[c]c([N+](=O)[O-])oc2c1 + [H] (hydrogen atom)", "bond_dissociation_enthalpy_kcal_per_mol": 122.3}
{"bond": "C-H", "radicals_formed": "NC(=O)c1[c]c2oc([N+](=O)[O-])cc2cc1 + [H] (hydrogen atom)", "bond_dissociation_enthalpy_kcal_per_mol": 114.0}
{"bond": "C-N", "radicals_formed": "NC(=O)c1ccc2c[c]oc2c1 + O=[N+][O-]", "bond_dissociation_enthalpy_kcal_per_mol": 73.8}